Computed deprotonation enthalpies of C#CCC(C)C(C)=O (gas phase, 298.15 K, machine-learned potential, ±1.9 kJ/mol)

ion formed,atom,deprotonation enthalpy (kJ/mol)
C#CCC(C)C([CH2-])=O,C,1513
C#CC[C-](C)C(C)=O,C,1525
[C-]#CCC(C)C(C)=O,C,1560